**Calculated reaction thermochemistry (gas phase, 298.15 K, machine-learned potential, ±0.03 eV)**

reaction: heat of reaction (eV); ΔG (eV); log10 K
- CSN1CC(F)CC1=O + ClCl (chlorine) ⇌ CSN1CC(F)(Cl)CC1=O + Cl (hydrogen chloride): -1.306; -1.276; 21.6
- CSN1CC(O)CC1=O ⇌ CSN1CC(=O)CC1=O + [H][H] (hydrogen): 0.680; 0.288; -4.9
- CSN1CC(S(C)(=O)=O)CC1=O + ClCl (chlorine) ⇌ CSN1CC(Cl)(S(C)(=O)=O)CC1=O + Cl (hydrogen chloride): -1.146; -1.119; 18.9